Electron affinities of radicals, calculated (isolated molecules, 298.15 K, machine-learned potential, ±0.5 kcal/mol)

radical	anion	electron affinity (kcal/mol)
CC(=O)[CH]C(=NO)OC(C)=O	CC(=O)[CH-]C(=NO)OC(C)=O	57.5
CC(=O)CC(=N[O])OC(C)=O	CC(=O)CC(=N[O-])OC(C)=O	53.8
[CH2]C(=O)OC(CC(C)=O)=NO	[CH2-]C(=O)OC(CC(C)=O)=NO	57.6
[CH2]C(=O)NCC(C)C	[CH2-]C(=O)NCC(C)C	34.7
CC(=O)[N]CC(C)C	CC(=O)[N-]CC(C)C	61.1
[CH2]C(=O)c1ccc2cc(CC)oc2c1	[CH2-]C(=O)c1ccc2cc(CC)oc2c1	47.2
[O]CNCO	[O-]CNCO	60.8
OC[N]CO	OC[N-]CO	41.0
COC(=O)[CH]CCCCC(C)=O	COC(=O)[CH-]CCCCC(C)=O	41.1
COC(=O)CCCC[CH]C(C)=O	COC(=O)CCCC[CH-]C(C)=O	45.0
[CH2]C(=O)CCCCCC(=O)OC	[CH2-]C(=O)CCCCCC(=O)OC	47.7
Fc1ccc(C2=N[N]C=C2)cc1	Fc1ccc(-c2cc[n-]n2)cc1	70.0
[CH2]C(=O)OOCc1ccc(C(F)(F)F)cc1	[CH2-]C(=O)OOCc1ccc(C(F)(F)F)cc1	54.6
[O]Cc1ccc2nc(O)[nH]c2c1	[O-]Cc1ccc2nc(O)[nH]c2c1	50.7
[O]c1nc2ccc(CO)cc2[nH]1	[O-]c1nc2ccc(CO)cc2[nH]1	65.7
OCc1ccc2c(c1)[N]C(O)=N2	OCc1ccc2nc(O)[n-]c2c1	72.9
[S]C1OCCCS1	[S-]C1OCCCS1	55.8